Computed positions (bohr) and forces (hartree/bohr, ±0.00018), a distorted molecule. Atoms in the order of the SMILES, hydrogens last

CC(=O)/C=C/C=C/[N+](=O)[O-]

Energy above the relaxed shape: 0.0440 hartree

| atom | x (bohr) | y (bohr) | z (bohr) | Fx (hartree/bohr) | Fy (hartree/bohr) | Fz (hartree/bohr) |
| --- | --- | --- | --- | --- | --- | --- |
| C1 | -0.550 | -3.505 | -5.541 | -0.0080 | 0.0341 | -0.0303 |
| C2 | 0.732 | -2.897 | -3.147 | 0.0772 | -0.0354 | -0.0011 |
| O3 | 2.791 | -3.909 | -2.528 | -0.0410 | 0.0144 | -0.0122 |
| C4 | -0.344 | -0.965 | -1.587 | -0.0184 | 0.0086 | -0.0151 |
| C5 | 0.846 | -0.083 | 0.395 | -0.0130 | 0.0165 | 0.0643 |
| C6 | -0.447 | 1.788 | 2.211 | 0.0729 | -0.0526 | -0.0373 |
| C7 | 0.722 | 2.507 | 4.266 | 0.0622 | 0.0034 | 0.0538 |
| N8 | -0.272 | 4.435 | 5.948 | -0.1033 | 0.0244 | -0.0575 |
| O9 | 0.866 | 5.048 | 7.771 | 0.0210 | 0.0062 | 0.0270 |
| O10 | -2.492 | 5.432 | 5.252 | 0.0711 | -0.0315 | 0.0239 |
| H11 | 0.236 | -4.949 | -6.684 | 0.0200 | -0.0127 | -0.0028 |
| H12 | -2.370 | -4.200 | -5.066 | -0.0257 | 0.0017 | 0.0014 |
| H13 | -0.708 | -1.745 | -6.840 | -0.0024 | -0.0265 | 0.0264 |
| H14 | -2.077 | -0.199 | -2.229 | -0.0173 | 0.0088 | -0.0017 |
| H15 | 2.532 | -1.140 | 0.951 | 0.0001 | 0.0129 | 0.0014 |
| H16 | -2.098 | 2.591 | 1.688 | -0.0527 | 0.0227 | -0.0145 |
| H17 | 2.695 | 1.939 | 5.098 | -0.0428 | 0.0049 | -0.0256 |